Proton affinities (calculated, isolated molecules, 298.15 K, ±1.8 kJ/mol)

[SiH3]C1COO1:

ion formed: atom, proton affinity (kJ/mol)
[SiH3]C1CO[OH+]1: O, 753.9
[SiH3]C1C[OH+]O1: O, 748.7

Cc1ncnnc1CF:

Cc1nc[nH+]nc1CF: N, 886.2
Cc1ncn[nH+]c1CF: N, 883.9
Cc1[nH+]cnnc1CF: N, 847.8

CC(O)C(O)C#N:

CC(O)C(O)C#[NH+]: N, 790.1
CC([OH2+])C(O)C#N: O, 766.6
CC(O)C([OH2+])C#N: O, 747.8